Geometry and vibrations (calculated, gas phase, Å, at the energy minimum)

NN1CCO[C@@H](F)C1, C4H9FN2O:

Vibrational wavenumbers, cm⁻¹: 144, 160, 263, 312, 372, 379, 402, 461, 539, 585, 766, 816, 871, 901, 950, 967, 1054, 1060, 1087, 1136, 1168, 1197, 1240, 1256, 1280, 1315, 1355, 1374, 1383, 1403, 1421, 1438, 1484, 1502, 1510, 1667, 2930, 2942, 3066, 3099, 3108, 3116, 3140, 3381, 3556
Zero-point energy: 90.9 kcal/mol
Entropy at 298.15 K (vibrations below 60 cm^-1 counted as 60): 347.5 J/(mol K)
Rotational constants (GHz): 3.322, 1.831, 1.407

17
NN1CCO[C@@H](F)C1
N 1.284 -0.991 -1.565
N 0.269 -0.298 -0.850
C 0.832 0.924 -0.303
C -0.269 1.686 0.397
O -0.834 0.907 1.455
C -1.307 -0.311 1.024
F -2.436 -0.130 0.242
C -0.286 -1.100 0.225
H 0.827 -1.642 -2.189
H 1.856 -1.538 -0.919
H 1.644 0.707 0.408
H 1.239 1.510 -1.124
H 0.117 2.585 0.870
H -1.050 1.956 -0.313
H -1.620 -0.857 1.912
H 0.502 -1.428 0.924
H -0.768 -1.982 -0.194

NN1CCO[C@@H](S)C1, C4H10N2OS:

Vibrational wavenumbers, cm⁻¹: 139, 168, 212, 244, 274, 328, 374, 389, 428, 454, 499, 591, 784, 828, 895, 907, 933, 977, 1033, 1065, 1102, 1131, 1148, 1164, 1216, 1244, 1274, 1296, 1306, 1356, 1360, 1376, 1400, 1421, 1482, 1498, 1503, 1666, 2699, 2927, 2952, 3013, 3018, 3100, 3112, 3128, 3386, 3555
Zero-point energy: 94.9 kcal/mol
Entropy at 298.15 K (vibrations below 60 cm^-1 counted as 60): 367.9 J/(mol K)
Rotational constants (GHz): 3.090, 1.174, 0.899

18
NN1CCO[C@@H](S)C1
N 2.049 0.908 -0.813
N 0.697 0.472 -0.725
C 0.670 -0.976 -0.838
C -0.767 -1.445 -0.766
O -1.378 -1.045 0.455
C -1.355 0.360 0.581
S -2.198 0.838 2.094
C 0.072 0.881 0.526
H 2.037 1.889 -1.059
H 2.500 0.828 0.099
H 1.117 -1.252 -1.791
H 1.250 -1.449 -0.029
H -0.824 -2.530 -0.791
H -1.330 -1.035 -1.611
H -1.935 0.819 -0.228
H -1.302 0.282 2.919
H 0.626 0.485 1.394
H 0.068 1.969 0.582

O=C(O)[C@@H]1CN(C(=O)O)CCO1, C6H9NO5:

Vibrational wavenumbers, cm⁻¹: 35, 56, 88, 129, 155, 245, 272, 314, 350, 374, 447, 503, 528, 541, 568, 621, 651, 679, 727, 780, 803, 873, 914, 962, 1015, 1047, 1100, 1106, 1139, 1166, 1206, 1235, 1248, 1288, 1294, 1325, 1344, 1368, 1387, 1408, 1414, 1431, 1492, 1497, 1505, 1508, 1793, 1850, 3012, 3019, 3026, 3031, 3134, 3145, 3182, 3705, 3813
Zero-point energy: 104.1 kcal/mol
Entropy at 298.15 K (vibrations below 60 cm^-1 counted as 60): 432.9 J/(mol K)
Rotational constants (GHz): 1.801, 0.597, 0.464

21
O=C(O)[C@@H]1CN(C(=O)O)CCO1
O -2.192 -2.463 0.898
C -2.205 -1.567 0.103
O -3.325 -1.124 -0.473
C -0.929 -0.856 -0.320
C -0.160 -0.369 0.899
N 0.987 0.389 0.436
C 2.207 0.362 1.029
O 3.135 1.087 0.746
O 2.291 -0.598 1.978
C 0.683 1.462 -0.493
C -0.114 0.899 -1.649
O -1.274 0.221 -1.174
H -3.080 -0.392 -1.058
H -0.310 -1.576 -0.868
H -0.815 0.265 1.504
H 0.159 -1.216 1.494
H 3.196 -0.544 2.304
H 0.097 2.237 0.011
H 1.618 1.894 -0.837
H -0.468 1.691 -2.303
H 0.499 0.199 -2.224

O=C(O)[C@@H]1CN(Cl)CCO1, C5H8ClNO3:

Vibrational wavenumbers, cm⁻¹: 46, 120, 149, 169, 281, 306, 333, 371, 408, 458, 513, 555, 635, 668, 723, 753, 865, 910, 943, 967, 1022, 1088, 1101, 1138, 1156, 1198, 1226, 1251, 1286, 1302, 1311, 1366, 1376, 1398, 1410, 1423, 1491, 1501, 1508, 1850, 2999, 3002, 3030, 3037, 3116, 3134, 3143, 3712
Zero-point energy: 88.3 kcal/mol
Entropy at 298.15 K (vibrations below 60 cm^-1 counted as 60): 396.6 J/(mol K)
Rotational constants (GHz): 2.116, 0.708, 0.557

18
O=C(O)[C@@H]1CN(Cl)CCO1
O -3.190 0.430 0.014
C -2.159 0.864 -0.415
O -2.036 2.105 -0.892
C -0.891 0.024 -0.452
C -0.595 -0.537 0.929
N 0.634 -1.322 0.817
Cl 1.005 -1.980 2.385
C 1.737 -0.452 0.408
C 1.393 0.103 -0.960
O 0.176 0.836 -0.911
H -1.114 2.224 -1.161
H -1.055 -0.803 -1.150
H -1.411 -1.182 1.243
H -0.486 0.284 1.648
H 1.886 0.367 1.121
H 2.647 -1.046 0.352
H 1.299 -0.711 -1.682
H 2.160 0.797 -1.294

O=C(O)[C@@H]1CN(F)CCO1, C5H8FNO3:

Vibrational wavenumbers, cm⁻¹: 46, 122, 172, 194, 288, 341, 353, 419, 462, 473, 515, 573, 653, 672, 735, 843, 878, 921, 952, 978, 1034, 1086, 1105, 1144, 1148, 1206, 1234, 1255, 1289, 1293, 1313, 1366, 1371, 1390, 1410, 1422, 1496, 1504, 1518, 1851, 3016, 3021, 3033, 3039, 3123, 3141, 3149, 3712
Zero-point energy: 89.0 kcal/mol
Entropy at 298.15 K (vibrations below 60 cm^-1 counted as 60): 386.5 J/(mol K)
Rotational constants (GHz): 2.433, 0.925, 0.712

18
O=C(O)[C@@H]1CN(F)CCO1
O -0.337 3.061 -0.918
C -0.143 2.347 0.024
O -0.333 2.742 1.286
C 0.349 0.916 -0.141
C -0.562 0.155 -1.093
N -0.019 -1.191 -1.189
F -0.960 -1.901 -1.998
C -0.087 -1.840 0.111
C 0.817 -1.052 1.041
O 0.382 0.298 1.133
H -0.128 1.990 1.861
H 1.360 0.957 -0.562
H -1.585 0.144 -0.704
H -0.544 0.623 -2.073
H -1.113 -1.849 0.493
H 0.275 -2.860 0.008
H 0.780 -1.460 2.046
H 1.847 -1.080 0.676